Calculated conformers of C#Cn1c(S(N)(=O)=O)cc(Cl)c1Cl (isolated molecules, atoms numbered as in the SMILES, hydrogens last, ±0.1 kcal/mol)

| conformer | shape | relative energy (kcal/mol) |
| --- | --- | --- |
| 1 | N3-C4-S5-N6 -64°; C4-S5-N6-H15 69° | 0.00 |
| 2 | N3-C4-S5-N6 -64°; C4-S5-N6-H15 123° | 0.41 |
| 3 | N3-C4-S5-N6 180°; C4-S5-N6-H15 -115° | 2.18 |
| 4 | N3-C4-S5-N6 -180°; C4-S5-N6-H15 -72° | 3.24 |